Deprotonation enthalpies of Clc1nc[nH]n1 (calculated, gas phase, 298.15 K, ±1.8 kJ/mol)

ion formed: atom; deprotonation enthalpy (kJ/mol)
Clc1nc[n-]n1: N; 1398.4